Tautomeric equilibria, computed (gas phase, 298.15 K, machine-learned potential, ±0.4 kcal/mol)

tautomer A	tautomer B	ΔH (A to B) (kcal/mol)	ΔG (A to B) (kcal/mol)
CN(C)C(O)=CC1CO1	CN(C)C(=O)CC1CO1	-17.8	-19.0
CN(C)C(O)=CCC#N	CN(C)C(=O)CCC#N	-23.6	-24.8